## Bond lengths and angles, computed (gas phase, atoms numbered as in the SMILES, hydrogens last)

### NNc1cnnc2ccc(CCc3cnc4n[nH]nc4c3)cc12

| bond | length (Å) |
| --- | --- |
| N1-N2 | 1.414 |
| N2-C3 | 1.379 |
| C3:C4 | 1.384 |
| C4:N5 | 1.353 |
| N5:N6 | 1.303 |
| N6:C7 | 1.364 |
| C7:C8 | 1.418 |
| C8:C9 | 1.370 |
| C9:C10 | 1.418 |
| C10-C11 | 1.503 |
| C11-C12 | 1.556 |
| C12-C13 | 1.503 |
| C13:C14 | 1.433 |
| C14:N15 | 1.316 |
| N15:C16 | 1.353 |
| C16:N17 | 1.349 |
| N17:N18 | 1.321 |
| N18:N19 | 1.318 |
| N19:C20 | 1.348 |
| C20:C21 | 1.407 |
| C10:C22 | 1.374 |
| C22:C23 | 1.414 |
| C23:C3 | 1.418 |
| C23:C7 | 1.410 |
| C21:C13 | 1.372 |
| C20:C16 | 1.411 |
| N1-H24 | 1.010 |
| N1-H25 | 1.016 |
| N2-H26 | 1.010 |
| C4-H27 | 1.078 |
| C8-H28 | 1.081 |
| C9-H29 | 1.083 |
| C11-H30 | 1.091 |
| C11-H31 | 1.090 |
| C12-H32 | 1.091 |
| C12-H33 | 1.090 |
| C14-H34 | 1.086 |
| N18-H35 | 1.006 |
| C21-H36 | 1.081 |
| C22-H37 | 1.082 |

| angle | value (degrees) |
| --- | --- |
| N1-N2-C3 | 116.0 |
| N2-C3-C4 | 123.4 |
| N2-C3-C23 | 120.4 |
| C4-C3-C23 | 116.2 |
| C3-C4-N5 | 124.0 |
| C4-N5-N6 | 121.1 |
| N5-N6-C7 | 118.6 |
| N6-C7-C8 | 117.2 |
| N6-C7-C23 | 123.7 |
| C8-C7-C23 | 119.1 |
| C7-C8-C9 | 120.4 |
| C8-C9-C10 | 120.9 |
| C9-C10-C11 | 120.8 |
| C9-C10-C22 | 119.0 |

### CC(=O)COCN

| bond | length (Å) |
| --- | --- |
| C1-C2 | 1.500 |
| C2=O3 | 1.210 |
| C2-C4 | 1.518 |
| C4-O5 | 1.406 |
| O5-C6 | 1.427 |
| C6-N7 | 1.421 |
| C1-H8 | 1.089 |
| C1-H9 | 1.089 |
| C1-H10 | 1.085 |
| C4-H11 | 1.097 |
| C4-H12 | 1.095 |
| C6-H13 | 1.094 |
| C6-H14 | 1.093 |
| N7-H15 | 1.010 |
| N7-H16 | 1.010 |

| angle | value (degrees) |
| --- | --- |
| C1-C2-O3 | 123.1 |
| C1-C2-C4 | 118.2 |
| O3-C2-C4 | 118.7 |
| C2-C4-O5 | 111.2 |
| C4-O5-C6 | 111.4 |
| O5-C6-N7 | 111.8 |

### C=C[C@]1(OCF)[C@H](C(C)=O)C[C@](Cl)(NN)[C@H]1S

| bond | length (Å) |
| --- | --- |
| C1=C2 | 1.332 |
| C2-C3 | 1.514 |
| C3-O4 | 1.430 |
| O4-C5 | 1.373 |
| C5-F6 | 1.388 |
| C3-C7 | 1.580 |
| C7-C8 | 1.526 |
| C8-C9 | 1.506 |
| C8=O10 | 1.213 |
| C7-C11 | 1.533 |
| C11-C12 | 1.517 |
| C12-Cl13 | 1.841 |
| C12-N14 | 1.423 |
| N14-N15 | 1.415 |
| C12-C16 | 1.534 |
| C16-S17 | 1.819 |
| C16-C3 | 1.572 |
| C1-H18 | 1.081 |
| C1-H19 | 1.080 |
| C2-H20 | 1.081 |
| C5-H21 | 1.088 |
| C5-H22 | 1.086 |
| C7-H23 | 1.088 |
| C9-H24 | 1.086 |
| C9-H25 | 1.089 |
| C9-H26 | 1.091 |
| C11-H27 | 1.086 |
| C11-H28 | 1.086 |
| N14-H29 | 1.011 |
| N15-H30 | 1.012 |
| N15-H31 | 1.017 |
| C16-H32 | 1.089 |
| S17-H33 | 1.335 |

| angle | value (degrees) |
| --- | --- |
| C1-C2-C3 | 124.2 |
| C2-C3-O4 | 109.8 |
| C2-C3-C7 | 114.0 |
| C2-C3-C16 | 108.6 |
| O4-C3-C7 | 113.3 |
| O4-C3-C16 | 106.7 |
| C7-C3-C16 | 103.9 |
| C3-O4-C5 | 118.9 |
| O4-C5-F6 | 111.0 |
| C3-C7-C8 | 114.3 |
| C3-C7-C11 | 106.4 |
| C8-C7-C11 | 112.1 |
| C7-C8-C9 | 117.9 |
| C7-C8-O10 | 121.5 |

### C=C[C@]1(OCF)[C@H](C(C)=O)C[C@@](Cl)(NN)[C@@H]1S

| bond | length (Å) |
| --- | --- |
| C1=C2 | 1.331 |
| C2-C3 | 1.503 |
| C3-O4 | 1.440 |
| O4-C5 | 1.376 |
| C5-F6 | 1.385 |
| C3-C7 | 1.542 |
| C7-C8 | 1.522 |
| C8-C9 | 1.502 |
| C8=O10 | 1.212 |
| C7-C11 | 1.531 |
| C11-C12 | 1.538 |
| C12-Cl13 | 1.859 |
| C12-N14 | 1.422 |
| N14-N15 | 1.417 |
| C12-C16 | 1.541 |
| C16-S17 | 1.798 |
| C16-C3 | 1.549 |
| C1-H18 | 1.080 |
| C1-H19 | 1.080 |
| C2-H20 | 1.082 |
| C5-H21 | 1.086 |
| C5-H22 | 1.087 |
| C7-H23 | 1.095 |
| C9-H24 | 1.089 |
| C9-H25 | 1.085 |
| C9-H26 | 1.090 |
| C11-H27 | 1.088 |
| C11-H28 | 1.085 |
| N14-H29 | 1.012 |
| N15-H30 | 1.017 |
| N15-H31 | 1.010 |
| C16-H32 | 1.093 |
| S17-H33 | 1.338 |

| angle | value (degrees) |
| --- | --- |
| C1-C2-C3 | 126.5 |
| C2-C3-O4 | 112.5 |
| C2-C3-C7 | 116.4 |
| C2-C3-C16 | 113.1 |
| O4-C3-C7 | 105.4 |
| O4-C3-C16 | 108.7 |
| C7-C3-C16 | 99.8 |
| C3-O4-C5 | 119.7 |
| O4-C5-F6 | 110.5 |
| C3-C7-C8 | 117.3 |
| C3-C7-C11 | 106.6 |
| C8-C7-C11 | 114.0 |
| C7-C8-C9 | 117.4 |
| C7-C8-O10 | 120.4 |

### C/C=C/c1c(F)cn(C)c1OCc1ccccn1

| bond | length (Å) |
| --- | --- |
| C1-C2 | 1.495 |
| C2=C3 | 1.340 |
| C3-C4 | 1.452 |
| C4:C5 | 1.420 |
| C5-F6 | 1.339 |
| C5:C7 | 1.366 |
| C7:N8 | 1.379 |
| N8-C9 | 1.446 |
| N8:C10 | 1.362 |
| C10-O11 | 1.354 |
| O11-C12 | 1.445 |
| C12-C13 | 1.501 |
| C13:C14 | 1.394 |
| C14:C15 | 1.388 |
| C15:C16 | 1.388 |
| C16:C17 | 1.391 |
| C17:N18 | 1.334 |
| C10:C4 | 1.385 |
| N18:C13 | 1.339 |
| C1-H19 | 1.091 |
| C1-H20 | 1.089 |
| C1-H21 | 1.091 |
| C2-H22 | 1.083 |
| C3-H23 | 1.086 |
| C7-H24 | 1.074 |
| C9-H25 | 1.088 |
| C9-H26 | 1.085 |
| C9-H27 | 1.090 |
| C12-H28 | 1.085 |
| C12-H29 | 1.091 |
| C14-H30 | 1.082 |
| C15-H31 | 1.081 |
| C16-H32 | 1.080 |
| C17-H33 | 1.082 |

| angle | value (degrees) |
| --- | --- |
| C1-C2-C3 | 123.5 |
| C2-C3-C4 | 126.2 |
| C3-C4-C5 | 130.7 |
| C3-C4-C10 | 125.4 |
| C5-C4-C10 | 103.8 |
| C4-C5-F6 | 124.8 |
| C4-C5-C7 | 110.4 |
| F6-C5-C7 | 124.8 |
| C5-C7-N8 | 106.6 |
| C7-N8-C9 | 125.2 |
| C7-N8-C10 | 108.7 |
| C9-N8-C10 | 125.7 |
| N8-C10-O11 | 120.3 |
| N8-C10-C4 | 110.4 |

### C/C=C\c1c(F)cn(C)c1OCc1ccccn1

| bond | length (Å) |
| --- | --- |
| C1-C2 | 1.495 |
| C2=C3 | 1.341 |
| C3-C4 | 1.459 |
| C4:C5 | 1.419 |
| C5-F6 | 1.338 |
| C5:C7 | 1.366 |
| C7:N8 | 1.379 |
| N8-C9 | 1.447 |
| N8:C10 | 1.363 |
| C10-O11 | 1.354 |
| O11-C12 | 1.444 |
| C12-C13 | 1.501 |
| C13:C14 | 1.394 |
| C14:C15 | 1.388 |
| C15:C16 | 1.388 |
| C16:C17 | 1.391 |
| C17:N18 | 1.334 |
| C10:C4 | 1.387 |
| N18:C13 | 1.339 |
| C1-H19 | 1.087 |
| C1-H20 | 1.092 |
| C1-H21 | 1.090 |
| C2-H22 | 1.084 |
| C3-H23 | 1.084 |
| C7-H24 | 1.074 |
| C9-H25 | 1.091 |
| C9-H26 | 1.087 |
| C9-H27 | 1.085 |
| C12-H28 | 1.085 |
| C12-H29 | 1.091 |
| C14-H30 | 1.081 |
| C15-H31 | 1.081 |
| C16-H32 | 1.080 |
| C17-H33 | 1.082 |

| angle | value (degrees) |
| --- | --- |
| C1-C2-C3 | 126.4 |
| C2-C3-C4 | 127.0 |
| C3-C4-C5 | 126.1 |
| C3-C4-C10 | 130.0 |
| C5-C4-C10 | 103.8 |
| C4-C5-F6 | 123.9 |
| C4-C5-C7 | 110.7 |
| F6-C5-C7 | 125.4 |
| C5-C7-N8 | 106.3 |
| C7-N8-C9 | 125.0 |
| C7-N8-C10 | 109.1 |
| C9-N8-C10 | 125.2 |
| N8-C10-O11 | 119.4 |
| N8-C10-C4 | 110.1 |